Computed geometry and vibrations (isolated molecules, Å, at the energy minimum)

CCOC1CCCCCC1, C9H18O

Frequencies (harmonic, cm-1): 59, 92, 106, 137, 204, 240, 262, 278, 306, 347, 415, 440, 492, 520, 662, 746, 770, 823, 832, 856, 869, 893, 967, 971, 981, 1024, 1038, 1064, 1074, 1128, 1146, 1153, 1177, 1186, 1210, 1230, 1232, 1256, 1298, 1309, 1320, 1361, 1366, 1370, 1388, 1393, 1401, 1406, 1408, 1412, 1442, 1478, 1491, 1492, 1493, 1496, 1508, 1510, 1514, 1533, 2964, 2982, 3019, 3020, 3027, 3028, 3036, 3037, 3044, 3048, 3058, 3072, 3076, 3079, 3082, 3089, 3128, 3134
Zero-point energy: 163.7 kcal/mol
Entropy at 298.15 K (vibrations below 60 cm^-1 counted as 60): 421.0 J/(mol K)
Rotational constants (GHz): 2.222, 0.834, 0.741

28
CCOC1CCCCCC1 C9H18O
C -0.224 2.122 -0.159
C 1.313 -1.779 1.149
C -0.201 -0.794 -1.175
C -1.423 1.931 -1.091
H 1.766 -2.948 2.893
H -0.470 1.804 0.857
C -1.504 -0.563 -0.408
C 1.627 -1.902 2.621
C -2.279 0.694 -0.810
H -2.990 0.923 -0.014
H -2.877 0.482 -1.700
H -2.159 -1.426 -0.538
H -1.262 -0.520 0.655
H -1.052 1.894 -2.119
H -2.070 2.808 -1.042
H 0.418 -2.360 0.904
H 1.208 1.660 -1.687
H -0.284 -0.441 -2.206
H -0.001 -1.864 -1.241
H 0.011 3.186 -0.100
H 2.533 -1.352 2.865
C 1.014 -0.117 -0.528
H 2.137 -2.169 0.539
O 1.114 -0.411 0.860
H 1.897 1.745 -0.072
H 0.809 -1.496 3.214
C 1.032 1.398 -0.640
H 1.916 -0.504 -1.022

C#C[C@@]1(Cl)CCC[C@@H](/C=N/O)[C@H]1N, C9H13ClN2O

Frequencies (harmonic, cm-1): 69, 95, 112, 137, 162, 173, 199, 218, 274, 311, 325, 354, 367, 386, 394, 404, 416, 475, 508, 522, 597, 651, 663, 674, 725, 820, 851, 894, 905, 916, 960, 967, 983, 1021, 1051, 1078, 1108, 1124, 1134, 1177, 1210, 1246, 1264, 1286, 1301, 1322, 1345, 1368, 1382, 1394, 1398, 1426, 1444, 1474, 1490, 1500, 1659, 1704, 2172, 3014, 3027, 3042, 3046, 3059, 3087, 3099, 3105, 3114, 3461, 3500, 3582, 3846
Zero-point energy: 133.8 kcal/mol
Entropy at 298.15 K (vibrations below 60 cm^-1 counted as 60): 470.0 J/(mol K)
Rotational constants (GHz): 1.078, 0.469, 0.423

26
C#C[C@@]1(Cl)CCC[C@@H](/C=N/O)[C@H]1N C9H13ClN2O
C 0.537 0.948 0.423
H 1.567 -0.469 -0.822
H 0.305 -2.357 0.027
C -0.502 -2.734 -2.700
H -0.519 -3.676 -3.189
H -1.691 2.096 -0.790
O 3.308 0.513 2.738
H -2.158 -0.878 -0.290
N 0.278 -1.491 0.550
C 1.577 1.062 1.493
H 1.008 -1.544 1.249
C -1.871 -0.042 -0.930
H 0.759 1.743 -0.297
H 3.908 -0.235 2.780
H -2.890 1.398 0.285
C -0.484 -1.656 -2.162
Cl 0.006 0.875 -2.690
H -1.110 0.440 1.711
C -0.859 1.221 0.993
N 2.437 0.148 1.700
C -0.476 -0.374 -1.466
H -2.565 -0.003 -1.769
H -0.853 2.174 1.526
H 1.595 1.967 2.100
C 0.587 -0.377 -0.342
C -1.892 1.252 -0.128

C#C[C@@]1(Cl)CCC[C@@H](/C=N\O)[C@@H]1N, C9H13ClN2O

Frequencies (harmonic, cm-1): 52, 72, 116, 127, 161, 175, 202, 230, 252, 298, 334, 351, 366, 400, 419, 443, 467, 490, 535, 576, 582, 619, 655, 665, 727, 840, 856, 869, 876, 907, 912, 948, 964, 1046, 1074, 1088, 1102, 1133, 1139, 1176, 1193, 1230, 1270, 1287, 1305, 1331, 1334, 1363, 1374, 1386, 1391, 1396, 1423, 1481, 1494, 1503, 1667, 1709, 2171, 3010, 3019, 3034, 3052, 3062, 3096, 3104, 3108, 3182, 3460, 3492, 3578, 3849
Zero-point energy: 133.8 kcal/mol
Entropy at 298.15 K (vibrations below 60 cm^-1 counted as 60): 471.3 J/(mol K)
Rotational constants (GHz): 1.183, 0.476, 0.438

26
C#C[C@@]1(Cl)CCC[C@@H](/C=N\O)[C@@H]1N C9H13ClN2O
H 0.558 -1.449 -0.592
H -0.482 1.123 -1.849
C 0.622 -0.371 -0.762
C -0.580 0.059 -1.612
H -2.038 -1.252 -0.727
C 1.901 -0.087 -1.489
H -0.669 2.150 4.472
C -0.705 0.898 2.583
N 2.411 -0.791 -2.422
C -1.892 -0.182 -0.879
C 0.629 0.340 0.590
H -2.824 0.336 1.017
Cl -0.872 -1.617 1.790
H -2.730 0.175 -1.479
H -0.557 -0.486 -2.554
C -0.713 0.135 1.340
H 2.140 -2.375 -3.361
H 0.678 1.420 0.408
H 2.473 0.799 -1.246
C -1.905 0.529 0.466
H 1.837 0.451 2.224
C -0.678 1.570 3.583
O 1.625 -1.932 -2.684
N 1.813 -0.032 1.334
H 1.793 -1.024 1.535
H -1.835 1.611 0.315

CC(=O)c1ccc(N(C)C)nc1, C9H12N2O

Frequencies (harmonic, cm-1): 60, 67, 84, 106, 139, 156, 163, 187, 270, 286, 310, 422, 426, 472, 507, 520, 585, 600, 646, 676, 776, 805, 835, 963, 967, 983, 1007, 1025, 1049, 1090, 1104, 1136, 1157, 1168, 1211, 1260, 1312, 1333, 1358, 1395, 1404, 1434, 1447, 1478, 1482, 1489, 1494, 1504, 1515, 1530, 1569, 1597, 1653, 1733, 3004, 3016, 3047, 3087, 3111, 3118, 3143, 3165, 3169, 3172, 3203, 3227
Zero-point energy: 125.0 kcal/mol
Entropy at 298.15 K (vibrations below 60 cm^-1 counted as 60): 458.8 J/(mol K)
Rotational constants (GHz): 2.652, 0.485, 0.414

24
CC(=O)c1ccc(N(C)C)nc1 C9H12N2O
H 2.720 3.009 1.046
C -3.102 -2.479 1.147
C 2.528 1.859 -1.260
C 1.749 2.522 0.999
H -0.504 -1.864 -2.070
N -0.005 0.495 0.950
H -3.795 -3.302 1.007
O -2.394 -3.111 -1.030
H 1.271 -0.138 -2.119
H -3.658 -1.555 1.306
H 1.539 2.037 1.945
C 0.638 -0.245 -1.252
H -1.563 -0.482 1.833
C -1.173 -1.331 -0.105
N 1.782 1.534 -0.064
H 0.978 3.279 0.827
C 0.797 0.593 -0.120
C -0.346 -1.202 -1.229
H -2.495 -2.655 2.034
H 3.285 2.595 -1.005
H 1.892 2.275 -2.048
C -2.231 -2.366 -0.081
H 3.036 0.980 -1.653
C -0.948 -0.446 0.942

Cc1nnns1, C2H3N3S

Frequencies (harmonic, cm-1): 62, 256, 310, 542, 553, 660, 673, 710, 933, 993, 1057, 1063, 1242, 1289, 1414, 1466, 1493, 1508, 3061, 3134, 3164
Zero-point energy: 36.6 kcal/mol
Entropy at 298.15 K (vibrations below 60 cm^-1 counted as 60): 318.9 J/(mol K)
Rotational constants (GHz): 5.794, 3.339, 2.147

9
Cc1nnns1 C2H3N3S
H -1.745 0.962 0.217
C -0.764 1.133 -0.215
N -0.366 -1.146 0.626
S 1.688 -0.278 -0.485
C 0.073 -0.078 0.008
H -0.871 1.337 -1.278
H -0.313 2.005 0.254
N 0.586 -2.109 0.700
N 1.713 -1.826 0.174

OCC/C(=N\O)n1nnnc1OC(F)(F)F, C5H6F3N5O3

Frequencies (harmonic, cm-1): 16, 30, 42, 72, 81, 89, 141, 162, 196, 259, 275, 291, 323, 355, 386, 404, 439, 450, 462, 525, 561, 624, 641, 709, 720, 723, 764, 819, 884, 929, 946, 986, 1009, 1084, 1102, 1111, 1128, 1170, 1208, 1231, 1252, 1276, 1300, 1308, 1333, 1346, 1385, 1428, 1449, 1481, 1533, 1547, 1600, 1719, 3030, 3075, 3092, 3149, 3837, 3860
Zero-point energy: 90.6 kcal/mol
Entropy at 298.15 K (vibrations below 60 cm^-1 counted as 60): 515.6 J/(mol K)
Rotational constants (GHz): 0.768, 0.379, 0.336

22
OCC/C(=N\O)n1nnnc1OC(F)(F)F C5H6F3N5O3
H -2.832 -2.105 0.195
N 1.816 -1.606 0.297
C 1.388 2.755 1.206
C 1.521 0.521 0.584
H -1.323 -2.131 -1.776
F 0.661 3.800 0.866
H -0.466 -2.593 -0.290
C -0.966 -1.779 -0.811
N 2.497 0.176 1.374
H -1.004 0.780 -3.390
F 2.660 3.026 0.991
N 2.653 -1.164 1.162
H -2.662 -0.490 -0.525
C -2.139 -1.280 0.017
O -1.601 -0.789 1.236
F 1.211 2.506 2.489
H -2.313 -0.435 1.770
C 0.014 -0.675 -1.030
N -0.006 0.226 -1.933
O -1.127 0.079 -2.745
O 0.945 1.720 0.417
N 1.075 -0.541 -0.105